Computed conformers (isolated molecules, atoms numbered as in the SMILES, hydrogens last, from a machine-learned potential, ±0.1 kcal/mol)

CS[C@H](CO)[N@]1C[C@@H]1C(=O)[C@@]12CC[C@H]1[C@H](C=O)CC[C@H]2C(=O)O:

| conformer | shape | relative energy (kcal/mol) |
| --- | --- | --- |
| 1 | C1-S2-C3-C4 67°; S2-C3-C4-O5 175°; C3-C4-O5-H30 -180°; S2-C3-N6-C7 -73°; C7-C8-C9-O10 -36°; C9 on C11 axial; C12 on C11 equatorial; C13 on C14 equatorial; C16 on C15 equatorial; C21 on C20 equatorial | 0.00 |
| 2 | C1-S2-C3-C4 67°; S2-C3-C4-O5 176°; C3-C4-O5-H30 -179°; S2-C3-N6-C7 -74°; C7-C8-C9-O10 -36°; C9 on C11 axial; C12 on C11 equatorial; C13 on C14 equatorial; C16 on C15 equatorial; C21 on C20 equatorial | 1.05 |
| 3 | C1-S2-C3-C4 -101°; S2-C3-C4-O5 -175°; C3-C4-O5-H30 73°; S2-C3-N6-C7 -66°; C7-C8-C9-O10 -30°; C9 on C11 axial; C12 on C11 equatorial; C13 on C14 equatorial; C16 on C15 equatorial; C21 on C20 equatorial | 2.25 |
| 4 | C1-S2-C3-C4 65°; S2-C3-C4-O5 78°; C3-C4-O5-H30 -56°; S2-C3-N6-C7 -57°; C7-C8-C9-O10 -16°; C9 on C11 axial; C12 on C11 equatorial; C13 on C14 equatorial; C16 on C15 equatorial; C21 on C20 equatorial; hydrogen bond O23-H···O5 2.00 Å | 3.56 |
| 5 | C1-S2-C3-C4 63°; S2-C3-C4-O5 58°; C3-C4-O5-H30 -44°; S2-C3-N6-C7 -81°; C7-C8-C9-O10 -30° | 4.21 |

CS[C@H](CO)[N@@]1C[C@@H]1C(=O)[C@]12CC[C@@H]1[C@H](C=O)CC[C@H]2C(=O)O:

| conformer | shape | relative energy (kcal/mol) |
| --- | --- | --- |
| 1 | C1-S2-C3-C4 56°; S2-C3-C4-O5 -62°; C3-C4-O5-H30 -67°; S2-C3-N6-C7 -143°; C7-C8-C9-O10 100°; hydrogen bond O23-H···N6 1.77 Å | 0.00 |
| 2 | C1-S2-C3-C4 68°; S2-C3-C4-O5 178°; C3-C4-O5-H30 74°; S2-C3-N6-C7 -142°; C7-C8-C9-O10 -13° | 0.95 |
| 3 | C1-S2-C3-C4 -92°; S2-C3-C4-O5 68°; C3-C4-O5-H30 -169°; S2-C3-N6-C7 -152°; C7-C8-C9-O10 -21° | 1.58 |
| 4 | C1-S2-C3-C4 75°; S2-C3-C4-O5 59°; C3-C4-O5-H30 -52°; S2-C3-N6-C7 -140°; C7-C8-C9-O10 -161° | 2.54 |
| 5 | C1-S2-C3-C4 -84°; S2-C3-C4-O5 66°; C3-C4-O5-H30 82°; S2-C3-N6-C7 -150°; C7-C8-C9-O10 -14°; C9 on C11 axial; C12 on C11 equatorial; C13 on C14 equatorial; C16 on C15 axial; C21 on C20 axial | 3.10 |